Bond dissociation enthalpy by substituent, computed (gas phase, 298.15 K, ±0.5 kcal/mol):

substituent: molecule; product; bond dissociation enthalpy (kcal/mol)
hydroxy: OCC(Br)CF; O[CH]C(Br)CF + [H]; 92.9
trifluoromethoxy: FCC(Br)COC(F)(F)F; FCC(Br)[CH]OC(F)(F)F + [H]; 96.5
methyl: CCC(Br)CF; C[CH]C(Br)CF + [H]; 96.8
propargyl: C#CCCC(Br)CF; C#CC[CH]C(Br)CF + [H]; 98.0
H: CC(Br)CF; [CH2]C(Br)CF + [H]; 100.4

cyclopropyl: OCSCC1CC1; OC[S] + [CH2]C1CC1; 72.4
dihydroxyboryl: OCSCB(O)O; OC[S] + [CH2]B(O)O; 73.0
hydroxy: OCSCO; [CH2]O + OC[S]; 73.2
hydroxymethyl: OCCSCO; [CH2]CO + OC[S]; 77.2
methylsulfonyl: CS(=O)(=O)CSCO; [CH2]S(C)(=O)=O + OC[S]; 79.9

isopropyl: CC(C)CNC(=O)c1ccccc1; CC(C)CNC(=O)c1c[c]ccc1 + [H]; 112.7
dimethylamino: CN(C)CNC(=O)c1ccccc1; CN(C)CNC(=O)c1c[c]ccc1 + [H]; 112.8
ethyl: CCCNC(=O)c1ccccc1; CCCNC(=O)c1c[c]ccc1 + [H]; 112.8
methoxycarbonyl: COC(=O)CNC(=O)c1ccccc1; COC(=O)CNC(=O)c1c[c]ccc1 + [H]; 112.8
bromo: O=C(NCBr)c1ccccc1; O=C(NCBr)c1c[c]ccc1 + [H]; 113.0